Computed enthalpies of isomers (gas phase, 298.15 K):

**C12H26N2 (±3 kJ/mol)**

isomer,enthalpy above the lowest of these (kJ/mol)
CC[C@@H]1C[C@H](N(C)C)CC[C@H]1N(C)C,34
CC(C)(C)N1CCN(C(C)(C)C)CC1,0

**C9H12O (±0.8 kJ/mol)**

isomer,enthalpy above the lowest of these (kJ/mol)
C=C(C)/C=C\C=C/C(C)=O,28
C=C(C)/C=C\C=C\C(C)=O,18
C=C(C)/C=C/C=C\C(C)=O,7
C=C(C)/C=C/C=C/C(C)=O,0

**C10H14O3 (±1 kJ/mol)**

isomer,enthalpy above the lowest of these (kJ/mol)
C=C(CO/C=C\C1CC1)CC(=O)O,2
C=C(CO/C=C/C1CC1)CC(=O)O,0

**C5H10N2OS (±0.8 kJ/mol)**

isomer,enthalpy above the lowest of these (kJ/mol)
C1N[C@@H]2CSN[C@@H]2CO1,10
C1N[C@@H]2CSN[C@H]2CO1,0